Geometry (computed, gas phase, Å, at the energy minimum)

18
C5H7FO4S
H 2.2509 2.1455 -1.1866
O 2.4837 -0.4791 -0.1136
H 0.9400 1.1154 -1.8359
H -2.0036 -2.1195 0.9782
H 0.5688 2.4133 -0.6378
O 1.9462 1.3198 1.5109
C 0.0473 -0.2414 0.6895
F -0.2133 -0.9981 -1.5380
C -0.3501 -1.3875 -0.2145
C -1.2037 0.6311 0.6916
O -1.3015 1.7959 0.9203
S 1.6158 0.5633 0.3451
H -2.3975 -1.8701 -0.7463
C -1.8290 -1.4986 0.0999
O -2.2600 -0.1558 0.3737
H 0.2208 -2.2988 -0.0681
C 1.2917 1.6772 -0.9766
H 0.1937 -0.6124 1.7083
SMILES: CS(=O)(=O)[C@H]1C(=O)OC[C@H]1F

22
C8H9ClO3S
H -0.7716 -1.4426 0.2221
H -1.8165 -2.6947 -0.5111
C 1.6354 0.4031 0.4666
H -1.4676 1.7168 0.1558
C 1.7179 0.3272 1.8497
C 0.3937 0.9323 -1.6476
C -0.5711 1.3443 0.6324
O -2.1353 -0.1896 -1.8699
C -0.5010 1.2814 2.0201
H -1.3225 1.6180 2.6346
Cl 0.7372 0.6761 4.3389
H 1.3039 1.3132 -2.1022
H -0.0486 -2.7614 -0.7571
C -0.9069 -2.1103 -0.6235
O -1.1600 -2.0450 -3.1927
C 0.6435 0.7687 2.6146
H 2.4645 0.0582 -0.1374
H -0.4570 1.5211 -1.9790
H 2.5993 -0.0632 2.3360
S -1.1095 -1.1573 -2.0880
O 0.2804 -0.4038 -2.2092
C 0.4920 0.9076 -0.1532
SMILES: CS(=O)(=O)OCc1ccc(Cl)cc1